# Electron affinities of radicals, calculated (gas phase, 298.15 K, ±0.03 eV)

radical: anion; electron affinity (eV)
[C]#CC(NC(=O)c1ccccc1)C1CC1: [C-]#CC(NC(=O)c1ccccc1)C1CC1; 3.505
C#CC([N]C(=O)c1ccccc1)C1CC1: C#CC([N-]C(=O)c1ccccc1)C1CC1; 3.225